Reaction energies (calculated, isolated molecules, 298.15 K, from a machine-learned potential, ±0.7 kcal/mol)

reaction,ΔH (kcal/mol),Gibbs energy of reaction (kcal/mol)
CC(C)CNC(=O)CC(=O)O + ClCl (chlorine) → CC(C)C(Cl)NC(=O)CC(=O)O + Cl (hydrogen chloride),-30.7,-30.5
CC(C)CNC(=O)CC(=O)O + C (methane) → CC(C)CNC=O + CCC(=O)O (propionic acid),8.3,5.1
CC(C)CNC(=O)CC(=O)O → CC(=O)NCC(C)C + O=C=O (carbon dioxide),-6.7,-18.8
CC(C)CNC(=O)CC(=O)O + O (water) → CC(C)CN + O=C(O)CC(=O)O (malonic acid),10.5,8.7
CC(C)CNC(=O)CC(=O)O + C (methane) → CCC(=O)NCC(C)C + O=CO (formic acid),9.9,7.0
CC(C)CNC(=O)CC(=O)O + CN (methylamine) → CNC(=O)CC(=O)NCC(C)C + O (water),-8.6,-8.3
CC(C)CNC(=O)CC(=O)O + CO (methanol) → COC(=O)CC(=O)NCC(C)C + O (water),-5.3,-4.3
CC(C)CNC(=O)CC(=O)O + ClCl (chlorine) → CC(CCl)CNC(=O)CC(=O)O + Cl (hydrogen chloride),-28.3,-27.8
CC(C)CNC(=O)CC(C)(C)C + C (methane) → CC (ethane) + CC(C)CNC(=O)CC(C)C,4.5,2.8
CC(C)CNC(=O)CC(C)(C)C + O (water) → CC(C)(C)CC(=O)O + CC(C)CN,7.5,5.7
CC(C)CNC(=O)CC(C)(C)C + ClCl (chlorine) → CC(C)CNC(=O)C(Cl)C(C)(C)C + Cl (hydrogen chloride),-29.2,-28.3
CC(C)CNC(=O)CC(C)(C)C + C (methane) → CC (ethane) + CCCNC(=O)CC(C)(C)C,4.8,3.7
CC(C)CNC(=O)CC(C)(C)C + ClCl (chlorine) → CC(C)C(Cl)NC(=O)CC(C)(C)C + Cl (hydrogen chloride),-31.7,-30.8
CC(C)CNC(=O)CC(F)(F)F + O (water) → CC(C)CN + O=C(O)CC(F)(F)F,9.3,7.6
CC(C)CNC(=O)CC(F)(F)F + C (methane) → CC(C)CNC=O + CCC(F)(F)F,5.3,2.6
CC(C)CNC(=O)CC(F)(F)F + ClCl (chlorine) → CC(CCl)CNC(=O)CC(F)(F)F + Cl (hydrogen chloride),-29.1,-28.2
CC(C)CNC(=O)CC(F)(F)F + C (methane) → CCC (propane) + CCNC(=O)CC(F)(F)F,5.1,2.9
CC(C)CNC(=O)CC(F)(F)F + ClCl (chlorine) → CC(C)CNC(=O)C(Cl)C(F)(F)F + Cl (hydrogen chloride),-23.0,-22.0